Enthalpies of homolysis, calculated (gas phase, 298.15 K, ±0.5 kcal/mol):

CC(=O)CC(=O)C=CC(O)C(N)=O

bond,radicals formed,enthalpy of homolysis (kcal/mol)
C-C,[CH3] + NC(=O)C(O)C=CC(=O)C[C]=O,85.5
C-C,C[C]=O + [CH2]C(=O)C=CC(O)C(N)=O,75.9
C-C,[CH2]C(C)=O + NC(=O)C(O)C=C[C]=O,79.7
C-C,CC(=O)C[C]=O + [CH]=CC(O)C(N)=O,99.4
C-C,[CH]=CC(=O)CC(C)=O + NC(=O)[CH]O,89.5
C-O,CC(=O)CC(=O)C=C[CH]C(N)=O + [OH],80.5
C-C,CC(=O)CC(=O)C=C[CH]O + N[C]=O,59.7
C-N,CC(=O)CC(=O)C=CC(O)[C]=O + [NH2],104.5
C-H,[CH2]C(=O)CC(=O)C=CC(O)C(N)=O + [H],96.2
C-H,CC(=O)[CH]C(=O)C=CC(O)C(N)=O + [H],91.5
C-H,CC(=O)CC(=O)[C]=CC(O)C(N)=O + [H],109.3
C-H,CC(=O)CC(=O)C=[C]C(O)C(N)=O + [H],107.5
C-H,CC(=O)CC(=O)C=C[C](O)C(N)=O + [H],71.3
O-H,CC(=O)CC(=O)C=CC([O])C(N)=O + [H],109.8
N-H,CC(=O)CC(=O)C=CC(O)C([NH])=O + [H],114.3

CC#CCP

bond,radicals formed,enthalpy of homolysis (kcal/mol)
C-C,[CH3] + [C]#CCP,124.2
C-C,[C]#CC + [CH2]P,120.0
C-P,[CH2]C#CC + [PH2],59.3
C-H,[CH2]C#CCP + [H],90.3
C-H,CC#C[CH]P + [H],86.6
P-H,CC#CC[PH] + [H],81.8

COP(=O)(OC)OC1CCCC1Cl

bond,radicals formed,enthalpy of homolysis (kcal/mol)
C-O,[CH3] + COP([O])(=O)OC1CCCC1Cl,91.5
O-P,C[O] + CO[P](=O)OC1CCCC1Cl,112.8
O-P,CO[P](=O)OC + [O]C1CCCC1Cl,113.0
C-O,COP([O])(=O)OC + ClC1[CH]CCC1,90.0
C-Cl,COP(=O)(OC)OC1[CH]CCC1 + [Cl],83.3
C-H,[CH2]OP(=O)(OC)OC1CCCC1Cl + [H],99.7
C-H,COP(=O)(OC)O[C]1CCCC1Cl + [H],94.9
C-H,COP(=O)(OC)OC1[CH]CCC1Cl + [H],98.2
C-H,COP(=O)(OC)OC1C[CH]CC1Cl + [H],97.4
C-H,COP(=O)(OC)OC1CC[CH]C1Cl + [H],96.2
C-H,COP(=O)(OC)OC1CCC[C]1Cl + [H],96.1

O=[N+]([O-])CC(O)CBr

bond,radicals formed,enthalpy of homolysis (kcal/mol)
C-C,[CH2][N+](=O)[O-] + O[CH]CBr,83.1
C-O,O=[N+]([O-])C[CH]CBr + [OH],94.1
C-C,O=[N+]([O-])C[CH]O + [CH2]Br,84.9
C-Br,[CH2]C(O)C[N+](=O)[O-] + [Br],70.8
C-H,O=[N+]([O-])[CH]C(O)CBr + [H],98.8
C-H,O=[N+]([O-])C[C](O)CBr + [H],92.3
O-H,[O]C(CBr)C[N+](=O)[O-] + [H],109.9
C-H,O=[N+]([O-])CC(O)[CH]Br + [H],99.9
C-N,O=[N+][O-] + [CH2]C(O)CBr,61.0

CC(=O)N=CN

bond,radicals formed,enthalpy of homolysis (kcal/mol)
C-C,[CH3] + NC=N[C]=O,89.1
C-N,C[C]=O + [N]=CN,87.5
C-N,[CH]=NC(C)=O + [NH2],105.3
C-H,[CH2]C(=O)N=CN + [H],96.6
C-H,CC(=O)N=[C]N + [H],103.0
N-H,CC(=O)N=C[NH] + [H],106.1

CS(=O)(=O)CNC(=O)c1cccc(S(C)(=O)=O)c1

bond,radicals formed,enthalpy of homolysis (kcal/mol)
C-S,[CH3] + CS(=O)(=O)c1cccc(C(=O)NC[S](=O)=O)c1,72.1
C-S,C[S](=O)=O + [CH2]NC(=O)c1cccc(S(C)(=O)=O)c1,64.9
C-N,[CH2]S(C)(=O)=O + CS(=O)(=O)c1cccc(C([NH])=O)c1,98.2
C-N,CS(=O)(=O)C[NH] + CS(=O)(=O)c1cccc([C]=O)c1,98.5
C-C,CS(=O)(=O)CN[C]=O + CS(=O)(=O)c1c[c]ccc1,102.8
C-S,CS(=O)(=O)CNC(=O)c1c[c]ccc1 + C[S](=O)=O,82.3
C-S,CS(=O)(=O)CNC(=O)c1cccc([S](=O)=O)c1 + [CH3],72.3
C-H,[CH2]S(=O)(=O)CNC(=O)c1cccc(S(C)(=O)=O)c1 + [H],104.3
C-H,CS(=O)(=O)[CH]NC(=O)c1cccc(S(C)(=O)=O)c1 + [H],93.1
N-H,CS(=O)(=O)C[N]C(=O)c1cccc(S(C)(=O)=O)c1 + [H],109.3
C-H,CS(=O)(=O)CNC(=O)c1[c]ccc(S(C)(=O)=O)c1 + [H],112.1
C-H,CS(=O)(=O)CNC(=O)c1c[c]cc(S(C)(=O)=O)c1 + [H],113.6
C-H,CS(=O)(=O)CNC(=O)c1cc[c]c(S(C)(=O)=O)c1 + [H],114.7
C-H,[CH2]S(=O)(=O)c1cccc(C(=O)NCS(C)(=O)=O)c1 + [H],104.4
C-H,CS(=O)(=O)CNC(=O)c1[c]c(S(C)(=O)=O)ccc1 + [H],112.6